Bond dissociation enthalpy by substituent (computed, gas phase, 298.15 K, ±2 kJ/mol)

substituent: molecule | product | bond dissociation enthalpy (kJ/mol)
- 2-thienyl: O=C(CCO)Cc1cccs1 | O=[C]CCO + [CH2]c1cccs1 | 291
- vinyl: C=CCC(=O)CCO | [CH2]C=C + O=[C]CCO | 292
- 4-cyanophenyl: N#Cc1ccc(CC(=O)CCO)cc1 | [CH2]c1ccc(C#N)cc1 + O=[C]CCO | 299
- dimethylamino: CN(C)CC(=O)CCO | [CH2]N(C)C + O=[C]CCO | 317
- bromo: O=C(CBr)CCO | O=[C]CCO + [CH2]Br | 343
- carbamoyl: NC(=O)CC(=O)CCO | [CH2]C(N)=O + O=[C]CCO | 345
- dihydroxyboryl: O=C(CCO)CB(O)O | O=[C]CCO + [CH2]B(O)O | 349
- fluoro: O=C(CF)CCO | O=[C]CCO + [CH2]F | 352
- trifluoromethyl: O=C(CCO)CC(F)(F)F | O=[C]CCO + [CH2]C(F)(F)F | 352
- methyl: CCC(=O)CCO | [CH2]C + O=[C]CCO | 356
- isopropyl: CC(C)CC(=O)CCO | [CH2]C(C)C + O=[C]CCO | 357
- difluoromethyl: O=C(CCO)CC(F)F | O=[C]CCO + [CH2]C(F)F | 358
- H: CC(=O)CCO | [CH3] + O=[C]CCO | 359
- methylsulfinyl: CS(=O)CC(=O)CCO | [CH2]S(C)=O + O=[C]CCO | 359
- cyanomethyl: N#CCCC(=O)CCO | [CH2]CC#N + O=[C]CCO | 359
- 2-oxopropyl: CC(=O)CCC(=O)CCO | [CH2]CC(C)=O + O=[C]CCO | 369

- tert-butyl: CC(C)(C)c1ccc2ccccc2n1 | CC(C)(C)c1c[c]c2ccccc2n1 + [H] | 469
- isopropyl: CC(C)c1ccc2ccccc2n1 | CC(C)c1c[c]c2ccccc2n1 + [H] | 469
- ethyl: CCc1ccc2ccccc2n1 | CCc1c[c]c2ccccc2n1 + [H] | 469
- aminomethyl: NCc1ccc2ccccc2n1 | NCc1c[c]c2ccccc2n1 + [H] | 469
- dimethylamino: CN(C)c1ccc2ccccc2n1 | CN(C)c1c[c]c2ccccc2n1 + [H] | 469
- methyl: Cc1ccc2ccccc2n1 | Cc1c[c]c2ccccc2n1 + [H] | 470
- cyclopropyl: c1ccc2nc(C3CC3)ccc2c1 | [c]1cc(C2CC2)nc2ccccc12 + [H] | 470
- benzyl: c1ccc(Cc2ccc3ccccc3n2)cc1 | [c]1cc(Cc2ccccc2)nc2ccccc12 + [H] | 470
- phenyl: c1ccc(-c2ccc3ccccc3n2)cc1 | [c]1cc(-c2ccccc2)nc2ccccc12 + [H] | 470
- H: c1ccc2ncccc2c1 | [c]1ccnc2ccccc12 + [H] | 470
- vinyl: C=Cc1ccc2ccccc2n1 | C=Cc1c[c]c2ccccc2n1 + [H] | 470
- acetyl: CC(=O)c1ccc2ccccc2n1 | CC(=O)c1c[c]c2ccccc2n1 + [H] | 470
- methylthio: CSc1ccc2ccccc2n1 | CSc1c[c]c2ccccc2n1 + [H] | 471
- amino: Nc1ccc2ccccc2n1 | Nc1c[c]c2ccccc2n1 + [H] | 471
- formyl: O=Cc1ccc2ccccc2n1 | O=Cc1c[c]c2ccccc2n1 + [H] | 471
- mercapto: Sc1ccc2ccccc2n1 | Sc1c[c]c2ccccc2n1 + [H] | 471
- carbamoyl: NC(=O)c1ccc2ccccc2n1 | NC(=O)c1c[c]c2ccccc2n1 + [H] | 471
- hydroxymethyl: OCc1ccc2ccccc2n1 | OCc1c[c]c2ccccc2n1 + [H] | 471
- ethynyl: C#Cc1ccc2ccccc2n1 | C#Cc1c[c]c2ccccc2n1 + [H] | 471
- methoxycarbonyl: COC(=O)c1ccc2ccccc2n1 | COC(=O)c1c[c]c2ccccc2n1 + [H] | 471
- acetamido: CC(=O)Nc1ccc2ccccc2n1 | CC(=O)Nc1c[c]c2ccccc2n1 + [H] | 472
- bromo: Brc1ccc2ccccc2n1 | Brc1c[c]c2ccccc2n1 + [H] | 472
- methoxy: COc1ccc2ccccc2n1 | COc1c[c]c2ccccc2n1 + [H] | 472
- methylsulfonyl: CS(=O)(=O)c1ccc2ccccc2n1 | CS(=O)(=O)c1c[c]c2ccccc2n1 + [H] | 472
- chloro: Clc1ccc2ccccc2n1 | Clc1c[c]c2ccccc2n1 + [H] | 472
- hydroxy: Oc1ccc2ccccc2n1 | Oc1c[c]c2ccccc2n1 + [H] | 473
- carboxy: O=C(O)c1ccc2ccccc2n1 | O=C(O)c1c[c]c2ccccc2n1 + [H] | 473
- trifluoromethyl: FC(F)(F)c1ccc2ccccc2n1 | FC(F)(F)c1c[c]c2ccccc2n1 + [H] | 473
- acetoxy: CC(=O)Oc1ccc2ccccc2n1 | CC(=O)Oc1c[c]c2ccccc2n1 + [H] | 473
- cyano: N#Cc1ccc2ccccc2n1 | N#Cc1c[c]c2ccccc2n1 + [H] | 473
- fluoro: Fc1ccc2ccccc2n1 | Fc1c[c]c2ccccc2n1 + [H] | 474
- nitro: O=[N+]([O-])c1ccc2ccccc2n1 | O=[N+]([O-])c1c[c]c2ccccc2n1 + [H] | 474